Heats of reaction, computed (gas phase, 298.15 K, ±0.019 to 0.05 eV)

| reaction | type | heat of reaction (eV) | Gibbs energy of reaction (eV) |
| --- | --- | --- | --- |
| CC(O)(C#N)C1C=C1 -> CC(=O)C1C=C1 + hydrogen cyanide (C#N) | reverse of the addition of hydrogen cyanide to the carbonyl group | 0.411 | -0.077 |
| CC(=O)C1CC1O -> CC(=O)C1C=C1 + water (O) | reverse of the addition of water to the C=C bond | 1.555 | 1.030 |
| CC(=O)C1(Cl)C=C1 + hydrogen chloride (Cl) -> CC(=O)C1C=C1 + chlorine (ClCl) | reverse of the chlorination of a saturated carbon | 1.354 | 1.322 |
| CC(=NO)C1C=C1 + water (O) -> CC(=O)C1C=C1 + hydroxylamine (NO) | reverse of the oxime formation | 0.366 | 0.320 |
| CC1CCC(Cl)C(N)N1 + hydrogen chloride (Cl) -> CC1CCCC(N)N1 + chlorine (ClCl) | reverse of the chlorination of a saturated carbon | 1.421 | 1.395 |
| CC1CC(Cl)CC(N)N1 + hydrogen chloride (Cl) -> CC1CCCC(N)N1 + chlorine (ClCl) | reverse of the chlorination of a saturated carbon | 1.380 | 1.359 |
| O=C(OCF)C(O)c1ccc([N+](=O)[O-])cc1 + water (O) -> O=C(OCF)C(O)c1ccccc1 + nitric acid (O[N+](=O)[O-]) | reverse of the nitration of the aromatic ring with nitric acid | 1.306 | 1.236 |
| O=C(OCF)C(=O)c1ccccc1 + hydrogen ([H][H]) -> O=C(OCF)C(O)c1ccccc1 | reverse of the loss of hydrogen from the alcohol | -0.882 | -0.500 |
| O=C(OCF)C(O)c1cccc(Cl)c1 + hydrogen chloride (Cl) -> O=C(OCF)C(O)c1ccccc1 + chlorine (ClCl) | reverse of the chlorination of the aromatic ring | 1.270 | 1.236 |
| O=C(O)C(O)c1ccccc1 + OCF -> O=C(OCF)C(O)c1ccccc1 + water (O) | reverse of the hydrolysis of the C(=O)-O bond | 0.013 | 0.070 |
| CCCC1CC(CO)CO1 -> OCC1COC(C2CC2)C1 + hydrogen ([H][H]) | reverse of the opening of the three-membered ring with hydrogen | 1.542 | 1.235 |
| CC1COC(C2CC2)C1 + methanol (CO) -> OCC1COC(C2CC2)C1 + methane (C) | reverse of the exchange of groups with methane | -0.263 | -0.149 |
| CC(C)C1CC(CO)CO1 -> OCC1COC(C2CC2)C1 + hydrogen ([H][H]) | reverse of the opening of the three-membered ring with hydrogen | 1.680 | 1.321 |
| O=CC1COC(C2CC2)C1 + hydrogen ([H][H]) -> OCC1COC(C2CC2)C1 | reverse of the loss of hydrogen from the alcohol | -0.770 | -0.354 |
| CC(C)C(Cl)NC(=O)NCO + hydrogen chloride (Cl) -> CC(C)CNC(=O)NCO + chlorine (ClCl) | reverse of the chlorination of a saturated carbon | 1.390 | 1.345 |
| isobutane (CC(C)C) + CNC(=O)NCO -> CC(C)CNC(=O)NCO + methane (C) | reverse of the exchange of groups with methane | -0.203 | -0.132 |
| CC(C)CNC(=O)O + NCO -> CC(C)CNC(=O)NCO + water (O) | reverse of the hydrolysis of the C(=O)-N bond | -0.175 | -0.096 |
| CC(CCl)CNC(=O)NCO + hydrogen chloride (Cl) -> CC(C)CNC(=O)NCO + chlorine (ClCl) | reverse of the chlorination of a saturated carbon | 1.309 | 1.260 |
| Cc1cc(C(F)F)c(S(N)(=O)=O)c([N+](=O)[O-])c1OC(F)(F)F + water (O) -> Cc1cc(C(F)F)c(S(N)(=O)=O)cc1OC(F)(F)F + nitric acid (O[N+](=O)[O-]) | reverse of the nitration of the aromatic ring with nitric acid | 0.731 | 0.612 |
| Cc1cc(C)c(S(N)(=O)=O)cc1OC(F)(F)F + FCF -> Cc1cc(C(F)F)c(S(N)(=O)=O)cc1OC(F)(F)F + methane (C) | reverse of the exchange of groups with methane | -0.187 | -0.081 |
| Cc1c(OC(F)(F)F)cc(S(N)(=O)=O)c(C(F)F)c1Cl + hydrogen chloride (Cl) -> Cc1cc(C(F)F)c(S(N)(=O)=O)cc1OC(F)(F)F + chlorine (ClCl) | reverse of the chlorination of the aromatic ring | 0.944 | 0.913 |
| NS(=O)(=O)c1cc(OC(F)(F)F)c(CCl)cc1C(F)F + hydrogen chloride (Cl) -> Cc1cc(C(F)F)c(S(N)(=O)=O)cc1OC(F)(F)F + chlorine (ClCl) | reverse of the chlorination of a saturated carbon | 1.073 | 1.027 |
| S=C(NBr)NC(Cl)Cl + hydrogen chloride (Cl) -> S=C(NBr)NCCl + chlorine (ClCl) | reverse of the chlorination of a saturated carbon | 1.157 | 1.109 |
| OCNC(=S)NBr + hydrogen chloride (Cl) -> S=C(NBr)NCCl + water (O) | reverse of the exchange of chlorine for hydroxyl | 0.094 | 0.036 |
| Cc1nc(O)[nH]c1[N+](=O)[O-] + water (O) -> Cc1c[nH]c(O)n1 + nitric acid (O[N+](=O)[O-]) | reverse of the nitration of the aromatic ring with nitric acid | 1.320 | 1.272 |
| Oc1nc(CCl)c[nH]1 + hydrogen chloride (Cl) -> Cc1c[nH]c(O)n1 + chlorine (ClCl) | reverse of the chlorination of a saturated carbon | 1.161 | 1.145 |
| Cc1nc(O)[nH]c1Cl + hydrogen chloride (Cl) -> Cc1c[nH]c(O)n1 + chlorine (ClCl) | reverse of the chlorination of the aromatic ring | 1.146 | 1.135 |
| COC(=O)c1n[nH]c(C(N)=O)c1Cl + hydrogen chloride (Cl) -> COC(=O)c1cc(C(N)=O)[nH]n1 + chlorine (ClCl) | reverse of the chlorination of the aromatic ring | 1.085 | 1.027 |
| COC(=O)c1cc(C(=O)O)[nH]n1 + ammonia (N) -> COC(=O)c1cc(C(N)=O)[nH]n1 + water (O) | reverse of the hydrolysis of the C(=O)-N bond | -0.106 | -0.142 |
| methyl formate (COC=O) + Cc1cc(C(N)=O)[nH]n1 -> COC(=O)c1cc(C(N)=O)[nH]n1 + methane (C) | reverse of the exchange of groups with methane | -0.285 | -0.161 |
| COC(=O)c1n[nH]c(C(N)=O)c1[N+](=O)[O-] + water (O) -> COC(=O)c1cc(C(N)=O)[nH]n1 + nitric acid (O[N+](=O)[O-]) | reverse of the nitration of the aromatic ring with nitric acid | 0.972 | 0.857 |
| methanol (CO) + CSC(C)NC(=O)c1ccccc1 -> CSC(CO)NC(=O)c1ccccc1 + methane (C) | reverse of the exchange of groups with methane | -0.304 | -0.194 |
| C=C(NC(=O)c1ccccc1)SC + water (O) -> CSC(CO)NC(=O)c1ccccc1 | reverse of the loss of water | -0.434 | 0.073 |
| CSC(NC(=O)c1ccccc1)C(O)Cl + hydrogen chloride (Cl) -> CSC(CO)NC(=O)c1ccccc1 + chlorine (ClCl) | reverse of the chlorination of a saturated carbon | 1.444 | 1.398 |
| CS(=O)C(CO)NC(=O)c1ccccc1 + water (O) -> CSC(CO)NC(=O)c1ccccc1 + hydrogen peroxide (OO) | reverse of the oxidation of the sulfur atom with hydrogen peroxide | 2.400 | 2.295 |
| methylcyclopropane (CC1CC1) + propane (CCC) -> CCCC1CC1 + methane (C) | reverse of the exchange of groups with methane | -0.128 | -0.068 |
| CCCC1CC1Cl + hydrogen chloride (Cl) -> CCCC1CC1 + chlorine (ClCl) | reverse of the chlorination of a saturated carbon | 1.240 | 1.226 |
| CCCC1(Cl)CC1 + hydrogen chloride (Cl) -> CCCC1CC1 + chlorine (ClCl) | reverse of the chlorination of a saturated carbon | 1.330 | 1.300 |
| CCCC(C)C -> CCCC1CC1 + hydrogen ([H][H]) | reverse of the opening of the three-membered ring with hydrogen | 1.615 | 1.272 |
| CNS(=O)(=O)c1cccc(C(O)OC)c1 -> CNS(=O)(=O)c1cccc(C=O)c1 + methanol (CO) | reverse of the addition of methanol to the carbonyl group | 0.415 | -0.138 |
| O=Cc1cccc(S(=O)(=O)NCCl)c1 + hydrogen chloride (Cl) -> CNS(=O)(=O)c1cccc(C=O)c1 + chlorine (ClCl) | reverse of the chlorination of a saturated carbon | 1.306 | 1.266 |
| CNS(=O)(=O)c1ccc(Cl)c(C=O)c1 + hydrogen chloride (Cl) -> CNS(=O)(=O)c1cccc(C=O)c1 + chlorine (ClCl) | reverse of the chlorination of the aromatic ring | 1.140 | 1.129 |
| CNS(=O)(=O)c1cccc(CO)c1 -> CNS(=O)(=O)c1cccc(C=O)c1 + hydrogen ([H][H]) | reverse of the hydrogenation of the C=O bond | 0.640 | 0.281 |